Calculated electron affinities of radicals (isolated molecules, 298.15 K, from a machine-learned potential, ±0.5 kcal/mol)

| radical | anion | electron affinity (kcal/mol) |
| --- | --- | --- |
| COc1ccncc1[NH] | COc1ccncc1[NH-] | 39.5 |